Bond dissociation enthalpies (computed, isolated molecules, 298.15 K, ±0.5 kcal/mol)

**FC(F)(F)c1nccc2ncc3n[nH]cc3c12**

| bond | radicals formed | bond dissociation enthalpy (kcal/mol) |
| --- | --- | --- |
| C-C | F[C](F)F + [c]1nccc2ncc3n[nH]cc3c12 | 102.0 |
| N-H | FC(F)(F)c1nccc2ncc3c(c12)=C[N]N=3 + [H] (hydrogen atom) | 104.0 |
| C-H | FC(F)(F)c1nccc2n[c]c3n[nH]cc3c12 + [H] (hydrogen atom) | 106.4 |
| C-H | FC(F)(F)c1n[c]cc2ncc3n[nH]cc3c12 + [H] (hydrogen atom) | 109.3 |
| C-H | FC(F)(F)c1nc[c]c2ncc3n[nH]cc3c12 + [H] (hydrogen atom) | 115.8 |
| C-F | [F] (fluorine atom) + F[C](F)c1nccc2ncc3n[nH]cc3c12 | 120.5 |
| C-H | FC(F)(F)c1nccc2ncc3n[nH][c]c3c12 + [H] (hydrogen atom) | 121.0 |

**FC(F)(F)c1ncn[nH]1**

| bond | radicals formed | bond dissociation enthalpy (kcal/mol) |
| --- | --- | --- |
| C-C | F[C](F)F + [c]1ncn[nH]1 | 111.6 |
| N-H | FC(F)(F)C1=NC=N[N]1 + [H] (hydrogen atom) | 111.6 |
| C-H | FC(F)(F)c1n[c]n[nH]1 + [H] (hydrogen atom) | 119.8 |
| C-F | [F] (fluorine atom) + F[C](F)c1ncn[nH]1 | 126.3 |

**FC(F)(F)c1ncncn1**

| bond | radicals formed | bond dissociation enthalpy (kcal/mol) |
| --- | --- | --- |
| C-C | F[C](F)F + [c]1ncncn1 | 101.0 |
| C-H | FC(F)(F)c1n[c]ncn1 + [H] (hydrogen atom) | 109.2 |
| C-F | [F] (fluorine atom) + F[C](F)c1ncncn1 | 116.2 |

**FC(F)(F)c1ncns1**

| bond | radicals formed | bond dissociation enthalpy (kcal/mol) |
| --- | --- | --- |
| C-C | F[C](F)F + [c]1ncns1 | 104.3 |
| C-H | FC(F)(F)c1n[c]ns1 + [H] (hydrogen atom) | 114.0 |
| C-F | [F] (fluorine atom) + F[C](F)c1ncns1 | 115.4 |

**FC(F)(F)c1ncon1**

| bond | radicals formed | bond dissociation enthalpy (kcal/mol) |
| --- | --- | --- |
| C-C | F[C](F)F + [c]1ncon1 | 109.5 |
| C-F | [F] (fluorine atom) + F[C](F)c1ncon1 | 118.8 |
| C-H | FC(F)(F)c1n[c]on1 + [H] (hydrogen atom) | 120.6 |

**FC(F)(F)c1ncsn1**

| bond | radicals formed | bond dissociation enthalpy (kcal/mol) |
| --- | --- | --- |
| C-C | F[C](F)F + [c]1ncsn1 | 106.9 |
| C-H | FC(F)(F)c1n[c]sn1 + [H] (hydrogen atom) | 113.7 |
| C-F | [F] (fluorine atom) + F[C](F)c1ncsn1 | 119.0 |

**FC(F)(F)c1nn[nH]n1**

| bond | radicals formed | bond dissociation enthalpy (kcal/mol) |
| --- | --- | --- |
| C-C | F[C](F)F + [c]1nn[nH]n1 | 113.1 |
| N-H | FC(F)(F)C1=N[N]N=N1 + [H] (hydrogen atom) | 116.7 |
| C-F | [F] (fluorine atom) + F[C](F)c1nn[nH]n1 | 120.4 |

**FC(F)(F)c1nnc2scnc2c1CCc1cc[nH]c1**

| bond | radicals formed | bond dissociation enthalpy (kcal/mol) |
| --- | --- | --- |
| C-C | [CH2]c1c(C(F)(F)F)nnc2scnc12 + [CH2]c1cc[nH]c1 | 67.3 |
| C-H | FC(F)(F)c1nnc2scnc2c1[CH]Cc1cc[nH]c1 + [H] (hydrogen atom) | 89.0 |
| C-H | FC(F)(F)c1nnc2scnc2c1C[CH]c1cc[nH]c1 + [H] (hydrogen atom) | 89.2 |
| N-H | FC(F)(F)c1nnc2scnc2c1CCC1=C[N]C=C1 + [H] (hydrogen atom) | 94.3 |
| C-C | F[C](F)F + [c]1nnc2scnc2c1CCc1cc[nH]c1 | 103.1 |
| C-C | FC(F)(F)c1[c]c2ncsc2nn1 + [CH2]Cc1cc[nH]c1 | 107.1 |
| C-H | FC(F)(F)c1nnc2s[c]nc2c1CCc1cc[nH]c1 + [H] (hydrogen atom) | 110.0 |
| C-C | [CH2]Cc1c(C(F)(F)F)nnc2scnc12 + [c]1cc[nH]c1 | 110.5 |
| C-H | FC(F)(F)c1nnc2scnc2c1CCc1[c]c[nH]c1 + [H] (hydrogen atom) | 119.3 |
| C-H | FC(F)(F)c1nnc2scnc2c1CCc1c[c][nH]c1 + [H] (hydrogen atom) | 119.6 |
| C-F | [F] (fluorine atom) + F[C](F)c1nnc2scnc2c1CCc1cc[nH]c1 | 119.7 |
| C-H | FC(F)(F)c1nnc2scnc2c1CCc1[c][nH]cc1 + [H] (hydrogen atom) | 120.0 |